## Reaction enthalpies from bond strengths (computed, isolated molecules, 298.15 K, bond dissociation enthalpies in kJ/mol, ±2 kJ/mol)

CC(C)(C)CNC(=O)c1cccc(S)c1 + OO -> O=C(O)c1cccc(S)c1 + CC(C)(C)CNO: ΔH -101.0 kJ/mol
  broken: C-N in CC(C)(C)CNC(=O)c1cccc(S)c1 404.6, O-O in OO 209.5
  formed: C-O in O=C(O)c1cccc(S)c1 458.7, N-O in CC(C)(C)CNO 256.4

CCN1CCN(C#N)CC1 + ClCl -> CCCl + N#CN1CCN(Cl)CC1: ΔH -12.0 kJ/mol
  broken: C-N in CCN1CCN(C#N)CC1 339.0, Cl-Cl in ClCl 242.0
  formed: C-Cl in CCCl 354.2, N-Cl in N#CN1CCN(Cl)CC1 238.8